## Reaction thermochemistry (calculated, isolated molecules, 298.15 K, ±3 kJ/mol)

reaction,reaction enthalpy (kJ/mol),ΔG (kJ/mol)
O=[N+]([O-])c1cnon1 + O[N+](=O)[O-] → O=[N+]([O-])c1nonc1[N+](=O)[O-] + O,-45.0,-37.8
O=[N+]([O-])c1cnon1 + 3 [H][H] → Nc1cnon1 + 2 O,-513.2,-498.5
SCC=CC1CCC1 + [H][H] → CCC(C)C=CCS,-147.7,-117.6
SCC=CC1CCC1 + C → C=CC1CCC1 + CCS,22.4,14.4
COC(=O)C1CCC1c1ccc(N)cc1 + ClCl → COC(=O)C1CCC1c1ccc(N)c(Cl)c1 + Cl,-128.9,-125.5
COC(=O)C1CCC1c1ccc(N)cc1 + ClCl → COC(=O)C1CCC1(Cl)c1ccc(N)cc1 + Cl,-129.9,-127.0
COC(=O)c1cscc1C1CC1 + [H][H] → CCCc1cscc1C(=O)OC,-154.3,-121.5
COC(=O)c1cscc1C1CC1 + ClCl → O=C(OCCl)c1cscc1C1CC1 + Cl,-119.2,-115.6
NN1CCC(Cl)CC1 + O → NN1CCC(O)CC1 + Cl,23.7,25.0
NN1CCC(Cl)CC1 + ClCl → NN1CCC(Cl)(Cl)CC1 + Cl,-121.2,-117.9
N#Cc1cncc(Cc2ccccc2)c1 + O → NC(=O)c1cncc(Cc2ccccc2)c1,-76.4,-28.5
N#Cc1cncc(Cc2ccccc2)c1 + ClCl → N#Cc1cncc(C(Cl)c2ccccc2)c1 + Cl,-112.7,-109.6